Tautomeric equilibria, computed (isolated molecules, 298.15 K, from a machine-learned potential, ±1.4 kJ/mol)

| tautomer A | tautomer B | ΔH (A to B) (kJ/mol) | ΔG (A to B) (kJ/mol) | B at equilibrium (%) |
| --- | --- | --- | --- | --- |
| Nc1cc(CO)no1 | N=C1CC(CO)=NO1 | 36.4 | 37.4 | <1 |
| Nc1cc(CO)no1 | N=c1cc(CO)[nH]o1 | 78.8 | 80.8 | <1 |
| Nc1cc(Cc2ccccc2)no1 | N=C1CC(Cc2ccccc2)=NO1 | 33.5 | 33.7 | <1 |
| Nc1cc(Cc2ccccc2)no1 | N=c1cc(Cc2ccccc2)[nH]o1 | 67.3 | 68.5 | <1 |
| Nc1cc(Cc2ccccc2)on1 | N=c1cc(Cc2ccccc2)o[nH]1 | 78.3 | 78.8 | <1 |
| Nc1cc(Cl)on1 | N=c1cc(Cl)o[nH]1 | 80.8 | 81.2 | <1 |
| Nc1cc(F)no1 | N=C1CC(F)=NO1 | 38.5 | 38.4 | <1 |
| Nc1cc(F)no1 | N=c1cc(F)[nH]o1 | 75.1 | 75.9 | <1 |
| Nc1cc(N)on1 | N=c1cc(N)[nH]o1 | 72.9 | 74.0 | <1 |
| Nc1cc(N)on1 | N=C1CC(=N)ON1 | 76.0 | 76.1 | <1 |
| Nc1cc(N)on1 | N=c1cc(N)o[nH]1 | 72.7 | 73.3 | <1 |
| Nc1cc(N)on1 | N=C1CC(N)=NO1 | 28.3 | 28.3 | <1 |
| Nc1cc(S)no1 | Nc1cc(=S)[nH]o1 | 30.6 | 32.6 | <1 |
| Nc1cc(S)no1 | N=C1CC(S)=NO1 | 34.8 | 35.1 | <1 |
| Nc1cc(S)no1 | N=C1CC(=S)NO1 | 54.1 | 54.5 | <1 |
| Nc1cc(S)no1 | N=c1cc(S)[nH]o1 | 78.6 | 79.3 | <1 |
| O=C(O)c1cc(O)no1 | O=C(O)c1cc(=O)[nH]o1 | 24.5 | 24.0 | <1 |